Computed bond strengths (isolated molecules, 298.15 K, from a machine-learned potential, ±2 kJ/mol):

CS(=O)(=O)CNC(=O)CC1CC1:

| bond | radicals formed | bond dissociation enthalpy (kJ/mol) |
| --- | --- | --- |
| C-S | methyl radical ([CH3]) + O=C(CC1CC1)NC[S](=O)=O | 301 |
| C-S | C[S](=O)=O + [CH2]NC(=O)CC1CC1 | 279 |
| C-N | [CH2]S(C)(=O)=O + [NH]C(=O)CC1CC1 | 422 |
| C-N | CS(=O)(=O)C[NH] + O=[C]CC1CC1 | 415 |
| C-C | CS(=O)(=O)CN[C]=O + [CH2]C1CC1 | 368 |
| C-C | [CH2]C(=O)NCS(C)(=O)=O + [CH]1CC1 | 402 |
| C-H | [CH2]S(=O)(=O)CNC(=O)CC1CC1 + hydrogen atom ([H]) | 436 |
| C-H | CS(=O)(=O)[CH]NC(=O)CC1CC1 + hydrogen atom ([H]) | 390 |
| N-H | CS(=O)(=O)C[N]C(=O)CC1CC1 + hydrogen atom ([H]) | 463 |
| C-H | CS(=O)(=O)CNC(=O)[CH]C1CC1 + hydrogen atom ([H]) | 382 |
| C-H | CS(=O)(=O)CNC(=O)C[C]1CC1 + hydrogen atom ([H]) | 445 |
| C-H | CS(=O)(=O)CNC(=O)CC1[CH]C1 + hydrogen atom ([H]) | 457 |

NC(=O)C=CC(=O)O:

| bond | radicals formed | bond dissociation enthalpy (kJ/mol) |
| --- | --- | --- |
| C-N | amino radical ([NH2]) + O=[C]C=CC(=O)O | 372 |
| C-C | N[C]=O + [CH]=CC(=O)O | 416 |
| C-C | [CH]=CC(N)=O + O=[C]O | 433 |
| C-O | NC(=O)C=C[C]=O + hydroxyl radical ([OH]) | 458 |
| N-H | [NH]C(=O)C=CC(=O)O + hydrogen atom ([H]) | 472 |
| C-H | NC(=O)[C]=CC(=O)O + hydrogen atom ([H]) | 457 |
| C-H | NC(=O)C=[C]C(=O)O + hydrogen atom ([H]) | 466 |
| O-H | NC(=O)C=CC([O])=O + hydrogen atom ([H]) | 462 |

CN(C)c1ccc(C(F)(F)F)o1:

| bond | radicals formed | bond dissociation enthalpy (kJ/mol) |
| --- | --- | --- |
| C-N | methyl radical ([CH3]) + C[N]c1ccc(C(F)(F)F)o1 | 265 |
| C-N | C[N]C + FC(F)(F)c1cc[c]o1 | 445 |
| C-C | CN(C)c1cc[c]o1 + F[C](F)F | 491 |
| C-F | CN(C)c1ccc([C](F)F)o1 + fluorine atom ([F]) | 495 |
| C-H | [CH2]N(C)c1ccc(C(F)(F)F)o1 + hydrogen atom ([H]) | 389 |
| C-H | CN(C)c1[c]cc(C(F)(F)F)o1 + hydrogen atom ([H]) | 506 |
| C-H | CN(C)c1c[c]c(C(F)(F)F)o1 + hydrogen atom ([H]) | 504 |

COCc1cccnc1COC:

| bond | radicals formed | bond dissociation enthalpy (kJ/mol) |
| --- | --- | --- |
| C-O | methyl radical ([CH3]) + COCc1ncccc1C[O] | 349 |
| C-O | methoxy radical (C[O]) + [CH2]c1cccnc1COC | 308 |
| C-C | [CH2]OC + COCc1[c]cccn1 | 420 |
| C-C | COCc1[c]nccc1 + [CH2]OC | 397 |
| C-O | [CH2]c1ncccc1COC + methoxy radical (C[O]) | 310 |
| C-O | COCc1cccnc1C[O] + methyl radical ([CH3]) | 351 |
| C-H | [CH2]OCc1cccnc1COC + hydrogen atom ([H]) | 407 |
| C-H | CO[CH]c1cccnc1COC + hydrogen atom ([H]) | 346 |
| C-H | COCc1[c]ccnc1COC + hydrogen atom ([H]) | 472 |
| C-H | COCc1c[c]cnc1COC + hydrogen atom ([H]) | 473 |
| C-H | COCc1cc[c]nc1COC + hydrogen atom ([H]) | 451 |
| C-H | CO[CH]c1ncccc1COC + hydrogen atom ([H]) | 362 |
| C-H | [CH2]OCc1ncccc1COC + hydrogen atom ([H]) | 403 |

CC(=O)NC1C=C(C(C)=O)C1:

| bond | radicals formed | bond dissociation enthalpy (kJ/mol) |
| --- | --- | --- |
| C-C | methyl radical ([CH3]) + CC(=O)C1=CC(N[C]=O)C1 | 370 |
| C-N | acetyl radical (C[C]=O) + CC(=O)C1=CC([NH])C1 | 401 |
| C-N | CC([NH])=O + CC(=O)C1=C[CH]C1 | 347 |
| C-C | CC(=O)NC1C=[C]C1 + acetyl radical (C[C]=O) | 409 |
| C-C | CC(=O)NC1C=C([C]=O)C1 + methyl radical ([CH3]) | 358 |
| C-H | [CH2]C(=O)NC1C=C(C(C)=O)C1 + hydrogen atom ([H]) | 412 |
| N-H | CC(=O)[N]C1C=C(C(C)=O)C1 + hydrogen atom ([H]) | 446 |
| C-H | CC(=O)N[C]1C=C(C(C)=O)C1 + hydrogen atom ([H]) | 337 |
| C-H | CC(=O)NC1[C]=C(C(C)=O)C1 + hydrogen atom ([H]) | 466 |
| C-H | [CH2]C(=O)C1=CC(NC(C)=O)C1 + hydrogen atom ([H]) | 402 |
| C-H | CC(=O)NC1[CH]C(C(C)=O)=C1 + hydrogen atom ([H]) | 389 |

c1ncc(C2CC2)[nH]1:

| bond | radicals formed | bond dissociation enthalpy (kJ/mol) |
| --- | --- | --- |
| C-C | [c]1cnc[nH]1 + [CH]1CC1 | 504 |
| C-H | [c]1ncc(C2CC2)[nH]1 + hydrogen atom ([H]) | 486 |
| C-H | [c]1nc[nH]c1C1CC1 + hydrogen atom ([H]) | 491 |
| C-H | c1ncc([C]2CC2)[nH]1 + hydrogen atom ([H]) | 406 |
| C-H | [CH]1CC1c1cnc[nH]1 + hydrogen atom ([H]) | 456 |
| N-H | C1=NC=C(C2CC2)[N]1 + hydrogen atom ([H]) | 374 |

C#CC1CCC(CO)CC1:

| bond | radicals formed | bond dissociation enthalpy (kJ/mol) |
| --- | --- | --- |
| C-C | [C]#C + OCC1CC[CH]CC1 | 521 |
| C-C | C#CC1CC[CH]CC1 + [CH2]O | 360 |
| C-O | C#CC1CCC([CH2])CC1 + hydroxyl radical ([OH]) | 393 |
| C-H | [C]#CC1CCC(CO)CC1 + hydrogen atom ([H]) | 556 |
| C-H | C#C[C]1CCC(CO)CC1 + hydrogen atom ([H]) | 365 |
| C-H | C#CC1[CH]CC(CO)CC1 + hydrogen atom ([H]) | 418 |
| C-H | C#CC1C[CH]C(CO)CC1 + hydrogen atom ([H]) | 415 |
| C-H | C#CC1CC[C](CO)CC1 + hydrogen atom ([H]) | 408 |
| C-H | C#CC1CCC([CH]O)CC1 + hydrogen atom ([H]) | 398 |
| O-H | C#CC1CCC(C[O])CC1 + hydrogen atom ([H]) | 437 |

C=CC(C)(C)C[N+](=O)[O-]:

| bond | radicals formed | bond dissociation enthalpy (kJ/mol) |
| --- | --- | --- |
| C-C | vinyl radical ([CH]=C) + C[C](C)C[N+](=O)[O-] | 400 |
| C-C | C=C[C](C)C[N+](=O)[O-] + methyl radical ([CH3]) | 307 |
| C-C | C=C[C](C)C + [CH2][N+](=O)[O-] | 306 |
| C-H | [CH]=CC(C)(C)C[N+](=O)[O-] + hydrogen atom ([H]) | 464 |
| C-H | C=[C]C(C)(C)C[N+](=O)[O-] + hydrogen atom ([H]) | 453 |
| C-H | [CH2]C(C)(C=C)C[N+](=O)[O-] + hydrogen atom ([H]) | 430 |
| C-H | C=CC(C)(C)[CH][N+](=O)[O-] + hydrogen atom ([H]) | 411 |
| C-N | [CH2]C(C)(C)C=C + O=[N+][O-] | 259 |